## Calculated bond strengths (gas phase, 298.15 K, some bonds left out, from a machine-learned potential, ±1.8 kJ/mol)

### O=CCO[SiH2]B(O)O

{"bond": "B-O", "radicals_formed": "O=CCO[SiH2][B]O + [OH]", "bond_dissociation_enthalpy_kj_per_mol": 617.4}
{"bond": "O-Si", "radicals_formed": "[O]CC=O + OB(O)[SiH2]", "bond_dissociation_enthalpy_kj_per_mol": 458.4}
{"bond": "C-H", "radicals_formed": "O=[C]CO[SiH2]B(O)O + [H]", "bond_dissociation_enthalpy_kj_per_mol": 377.0}
{"bond": "Si-H", "radicals_formed": "O=CCO[SiH]B(O)O + [H]", "bond_dissociation_enthalpy_kj_per_mol": 374.6}
{"bond": "B-Si", "radicals_formed": "O=CCO[SiH2] + O[B]O", "bond_dissociation_enthalpy_kj_per_mol": 364.6}
{"bond": "C-H", "radicals_formed": "O=C[CH]O[SiH2]B(O)O + [H]", "bond_dissociation_enthalpy_kj_per_mol": 349.0}
{"bond": "C-O", "radicals_formed": "[CH2]C=O + [O][SiH2]B(O)O", "bond_dissociation_enthalpy_kj_per_mol": 343.6}
{"bond": "C-C", "radicals_formed": "[CH]=O + [CH2]O[SiH2]B(O)O", "bond_dissociation_enthalpy_kj_per_mol": 329.6}

### O=CCO[SiH2]CO

{"bond": "O-Si", "radicals_formed": "[O]CC=O + OC[SiH2]", "bond_dissociation_enthalpy_kj_per_mol": 494.7}
{"bond": "O-H", "radicals_formed": "[O]C[SiH2]OCC=O + [H]", "bond_dissociation_enthalpy_kj_per_mol": 405.8}
{"bond": "Si-H", "radicals_formed": "O=CCO[SiH]CO + [H]", "bond_dissociation_enthalpy_kj_per_mol": 389.5}
{"bond": "C-H", "radicals_formed": "O=[C]CO[SiH2]CO + [H]", "bond_dissociation_enthalpy_kj_per_mol": 378.5}
{"bond": "C-O", "radicals_formed": "[CH2]C=O + [O][SiH2]CO", "bond_dissociation_enthalpy_kj_per_mol": 374.6}
{"bond": "C-O", "radicals_formed": "[CH2][SiH2]OCC=O + [OH]", "bond_dissociation_enthalpy_kj_per_mol": 368.2}
{"bond": "C-H", "radicals_formed": "O=CCO[SiH2][CH]O + [H]", "bond_dissociation_enthalpy_kj_per_mol": 359.2}
{"bond": "C-Si", "radicals_formed": "O=CCO[SiH2] + [CH2]O", "bond_dissociation_enthalpy_kj_per_mol": 347.1}
{"bond": "C-C", "radicals_formed": "[CH]=O + [CH2]O[SiH2]CO", "bond_dissociation_enthalpy_kj_per_mol": 342.2}
{"bond": "C-H", "radicals_formed": "O=C[CH]O[SiH2]CO + [H]", "bond_dissociation_enthalpy_kj_per_mol": 335.5}

### O=C[SiH2]OCCCl

{"bond": "O-Si", "radicals_formed": "O=C[SiH2] + [O]CCCl", "bond_dissociation_enthalpy_kj_per_mol": 469.0}
{"bond": "C-H", "radicals_formed": "O=C[SiH2]OC[CH]Cl + [H]", "bond_dissociation_enthalpy_kj_per_mol": 413.8}
{"bond": "C-H", "radicals_formed": "O=C[SiH2]O[CH]CCl + [H]", "bond_dissociation_enthalpy_kj_per_mol": 397.4}
{"bond": "C-O", "radicals_formed": "[O][SiH2]C=O + [CH2]CCl", "bond_dissociation_enthalpy_kj_per_mol": 380.3}
{"bond": "Si-H", "radicals_formed": "O=C[SiH]OCCCl + [H]", "bond_dissociation_enthalpy_kj_per_mol": 375.0}
{"bond": "C-C", "radicals_formed": "[CH2]O[SiH2]C=O + [CH2]Cl", "bond_dissociation_enthalpy_kj_per_mol": 366.5}
{"bond": "C-Cl", "radicals_formed": "[CH2]CO[SiH2]C=O + [Cl]", "bond_dissociation_enthalpy_kj_per_mol": 358.7}
{"bond": "C-H", "radicals_formed": "O=[C][SiH2]OCCCl + [H]", "bond_dissociation_enthalpy_kj_per_mol": 331.6}
{"bond": "C-Si", "radicals_formed": "[CH]=O + [SiH2]OCCCl", "bond_dissociation_enthalpy_kj_per_mol": 305.4}